Tautomeric equilibria, calculated (isolated molecules, 298.15 K, ±1.4 kJ/mol)

| tautomer A | tautomer B | ΔH (A to B) (kJ/mol) | ΔG (A to B) (kJ/mol) | B at equilibrium (%) |
| --- | --- | --- | --- | --- |
| NCCOC=CS | NCCOCC=S | 24 | 24 | <1 |